# Computed conformers (gas phase, atoms numbered as in the SMILES, hydrogens last, ±0.1 kcal/mol)

## O=C(Nc1ccccc1)c1ccc2nnncc2c1

conformer: shape | energy above the lowest (kcal/mol)
1: O1-C2-N3-C4 -2°; C2-N3-C4-C5 177°; O1-C2-C10-C11 -25° | 0.00
2: O1-C2-N3-C4 0°; C2-N3-C4-C5 -13°; O1-C2-C10-C11 153° | 0.08
3: O1-C2-N3-C4 -160°; C2-N3-C4-C5 39°; O1-C2-C10-C11 36° | 2.24
4: O1-C2-N3-C4 160°; C2-N3-C4-C5 144°; O1-C2-C10-C11 141° | 2.38

## Cc1ccc([C@@H]2CC[C@@H](C)C2)cc1

conformer: shape; energy above the lowest (kcal/mol)
1: C4-C5-C6-C7 67°; 0.00
2: C4-C5-C6-C7 22°; 0.56
3: C4-C5-C6-C7 -81°; 0.83
4: C4-C5-C6-C7 169°; 0.90
5: C4-C5-C6-C7 -59°; 0.98